Relaxed molecules, calculated positions (Å). Atoms in the order of the SMILES, hydrogens last

Positions:
C1 0.266 2.639 1.263
C2 1.127 1.440 1.522
O3 0.719 0.450 2.093
C4 2.555 1.498 1.007
C5 3.146 0.108 0.943
O6 4.000 -0.256 1.714
C7 2.661 -0.832 -0.159
C8 1.237 -0.587 -0.619
O9 0.955 0.419 -1.234
C10 0.220 -1.646 -0.249
C11 -1.190 -1.275 -0.597
C12 -1.988 -0.612 0.333
C13 -3.287 -0.238 0.005
C14 -3.798 -0.519 -1.256
C15 -3.005 -1.180 -2.189
C16 -1.709 -1.554 -1.858
H17 0.804 3.561 1.478
H18 -0.644 2.579 1.852
H19 0.014 2.638 0.201
H20 2.561 1.974 0.027
H21 3.148 2.095 1.700
H22 3.311 -0.646 -1.017
H23 2.820 -1.850 0.188
H24 0.333 -1.825 0.823
H25 0.526 -2.570 -0.749
H26 -1.586 -0.387 1.312
H27 -3.899 0.272 0.736
H28 -4.807 -0.230 -1.511
H29 -3.396 -1.402 -3.172
H30 -1.094 -2.066 -2.588

Bonds of each atom but hydrogen, with their lengths:
C1: C2 1.499, H17 1.089, H18 1.086, H19 1.091
C2: C1 1.499, O3 1.214, C4 1.519
O3: C2 1.214
C4: C2 1.519, C5 1.512, H20 1.090, H21 1.090
C5: C4 1.512, O6 1.207, C7 1.527
O6: C5 1.207
C7: C5 1.527, C8 1.516, H22 1.092, H23 1.087
C8: C7 1.516, O9 1.212, C10 1.514
O9: C8 1.212
C10: C8 1.514, C11 1.499, H24 1.093, H25 1.094
C11: C10 1.499, C12 1.393, C16 1.392
C12: C11 1.393, C13 1.391, H26 1.082
C13: C12 1.391, C14 1.389, H27 1.081
C14: C13 1.389, C15 1.391, H28 1.080
C15: C14 1.391, C16 1.389, H29 1.081
C16: C11 1.392, C15 1.389, H30 1.083

Double bonds: C2=O3, C5=O6, C8=O9
Aromatic bonds: C11:C12, C11:C16, C12:C13, C13:C14, C14:C15, C15:C16

SMILES: CC(=O)CC(=O)CC(=O)Cc1ccccc1

---

Positions:
O1 -2.600 0.364 -1.436
N2 -2.161 -0.777 -0.759
C3 -0.994 -0.610 -0.249
C4 -0.190 0.598 -0.312
C5 1.049 0.720 0.188
C6 1.832 -0.350 0.861
Cl7 2.110 0.082 2.581
H8 -3.467 0.094 -1.744
H9 -0.641 -1.485 0.279
H10 -0.643 1.450 -0.795
H11 1.547 1.678 0.110
H12 1.341 -1.315 0.858
H13 2.819 -0.451 0.417

Bonds of each atom but hydrogen, with their lengths:
O1: N2 1.397, H8 0.959
N2: O1 1.397, C3 1.284
C3: N2 1.284, C4 1.452, H9 1.081
C4: C3 1.452, C5 1.342, H10 1.079
C5: C4 1.342, C6 1.487, H11 1.083
C6: C5 1.487, Cl7 1.795, H12 1.083, H13 1.087
Cl7: C6 1.795

Double bonds: N2=C3, C4=C5

SMILES: O/N=C\C=C/CCl

---

Positions:
C1 0.421 0.768 2.542
C2 0.328 0.478 1.373
C3 0.300 0.150 -0.012
N4 -0.782 -0.270 -0.559
N5 -0.730 -0.500 -1.906
H6 0.481 1.019 3.570
H7 1.222 0.273 -0.582
H8 -1.429 -1.173 -2.166
H9 0.188 -0.744 -2.262

Bonds of each atom but hydrogen, with their lengths:
C1: C2 1.208, H6 1.060
C2: C1 1.208, C3 1.424
C3: C2 1.424, N4 1.283, H7 1.091
N4: C3 1.283, N5 1.367
N5: N4 1.367, H8 1.005, H9 1.014

Double bond: C3=N4
Triple bond: C1#C2

SMILES: C#C/C=N/N

---

Positions:
C1 -2.278 0.033 0.324
C2 -0.867 0.456 -0.034
C3 0.182 -0.305 0.733
O4 -0.078 -1.076 1.631
C5 1.617 -0.081 0.362
C6 2.057 -0.279 -1.025
O7 1.907 1.028 -0.488
H8 -3.004 0.616 -0.239
H9 -2.465 0.175 1.386
H10 -2.435 -1.021 0.104
H11 -0.697 1.517 0.168
H12 -0.668 0.343 -1.103
H13 2.323 -0.260 1.163
H14 1.332 -0.554 -1.780
H15 3.078 -0.591 -1.203

Bonds of each atom but hydrogen, with their lengths:
C1: C2 1.516, H8 1.088, H9 1.088, H10 1.088
C2: C1 1.516, C3 1.506, H11 1.093, H12 1.093
C3: C2 1.506, O4 1.212, C5 1.499
O4: C3 1.212
C5: C3 1.499, C6 1.469, O7 1.427, H13 1.083
C6: C5 1.469, O7 1.421, H14 1.082, H15 1.082
O7: C5 1.427, C6 1.421

Double bond: C3=O4

SMILES: CCC(=O)[C@H]1CO1

---

Positions:
C1 0.185 -0.575 1.796
C2 -0.472 -1.167 0.557
C3 -0.608 -2.678 0.677
C4 0.323 -0.821 -0.706
C5 0.470 0.656 -0.914
N6 1.543 1.340 -0.973
O7 -0.729 1.255 -1.020
C8 -0.680 2.668 -1.266
O9 -0.157 3.374 -0.202
H10 1.198 -0.964 1.914
H11 -0.379 -0.835 2.692
H12 0.244 0.512 1.739
H13 -1.468 -0.731 0.449
H14 0.374 -3.147 0.766
H15 -1.107 -3.104 -0.194
H16 -1.185 -2.946 1.563
H17 -0.181 -1.242 -1.579
H18 1.318 -1.265 -0.646
H19 2.348 0.730 -0.886
H20 -0.105 2.820 -2.180
H21 -1.715 2.962 -1.392
H22 0.785 3.157 -0.197

Bonds of each atom but hydrogen, with their lengths:
C1: C2 1.522, H10 1.092, H11 1.090, H12 1.090
C2: C1 1.522, C3 1.522, C4 1.532, H13 1.093
C3: C2 1.522, H14 1.092, H15 1.090, H16 1.091
C4: C2 1.532, C5 1.499, H17 1.092, H18 1.091
C5: C4 1.499, N6 1.274, O7 1.344
N6: C5 1.274, H19 1.014
O7: C5 1.344, C8 1.435
C8: O7 1.435, O9 1.380, H20 1.090, H21 1.083
O9: C8 1.380, H22 0.967

Double bond: C5=N6

SMILES: CC(C)CC(=N)OCO

---

Positions:
N1 -0.073 -1.311 1.251
C2 0.471 0.009 1.094
S3 -0.554 1.263 0.230
C4 -0.154 0.903 -1.458
Br5 -0.895 -0.772 -2.183
H6 -0.278 -1.724 0.352
H7 -0.939 -1.281 1.772
H8 1.419 -0.044 0.561
H9 0.658 0.446 2.072
H10 0.916 0.821 -1.610
H11 -0.570 1.689 -2.079

Bonds of each atom but hydrogen, with their lengths:
N1: C2 1.436, H6 1.010, H7 1.011
C2: N1 1.436, S3 1.836, H8 1.089, H9 1.087
S3: C2 1.836, C4 1.772
C4: S3 1.772, Br5 1.970, H10 1.084, H11 1.085
Br5: C4 1.970

SMILES: NCSCBr

---

Positions:
O1 2.775 0.689 1.209
C2 2.272 1.562 0.206
C3 1.369 0.759 -0.706
C4 0.197 0.079 0.005
C5 -0.762 1.101 0.611
C6 -1.865 0.426 1.414
C7 -2.500 -0.681 0.628
C8 -1.931 -1.218 -0.452
C9 -0.564 -0.845 -0.958
C10 0.227 -2.116 -1.211
F11 -0.396 -2.873 -2.197
H12 3.378 1.181 1.767
H13 1.725 2.392 0.661
H14 3.092 1.986 -0.381
H15 1.987 0.013 -1.207
H16 0.982 1.426 -1.481
H17 0.598 -0.531 0.822
H18 -1.210 1.685 -0.198
H19 -0.219 1.797 1.250
H20 -1.456 0.029 2.349
H21 -2.624 1.157 1.702
H22 -3.467 -1.046 0.954
H23 -2.446 -1.999 -0.998
H24 -0.669 -0.339 -1.926
H25 0.270 -2.726 -0.307
H26 1.238 -1.910 -1.557

Bonds of each atom but hydrogen, with their lengths:
O1: C2 1.422, H12 0.958
C2: O1 1.422, C3 1.514, H13 1.093, H14 1.094
C3: C2 1.514, C4 1.530, H15 1.091, H16 1.093
C4: C3 1.530, C5 1.527, C9 1.536, H17 1.096
C5: C4 1.527, C6 1.522, H18 1.094, H19 1.090
C6: C5 1.522, C7 1.499, H20 1.095, H21 1.092
C7: C6 1.499, C8 1.334, H22 1.084
C8: C7 1.334, C9 1.505, H23 1.083
C9: C4 1.536, C8 1.505, C10 1.518, H24 1.097
C10: C9 1.518, F11 1.390, H25 1.091, H26 1.088
F11: C10 1.390

Double bond: C7=C8

SMILES: OCC[C@H]1CCC=C[C@@H]1CF

---

Positions:
O1 -0.231 -1.003 -3.894
C2 0.228 -2.028 -3.479
O3 0.571 -3.038 -4.285
N4 0.483 -2.372 -2.115
C5 0.271 -1.413 -1.289
C6 0.483 -1.604 0.129
C7 0.294 -0.650 1.057
C8 -0.153 0.750 0.855
C9 -1.325 1.267 1.730
C10 -0.589 2.618 1.845
C11 0.713 1.879 1.476
H12 0.904 -3.741 -3.717
H13 -0.071 -0.450 -1.665
H14 0.815 -2.590 0.425
H15 0.488 -0.917 2.092
H16 -0.350 0.975 -0.192
H17 -1.346 0.746 2.687
H18 -2.321 1.248 1.292
H19 -0.894 3.302 1.056
H20 -0.626 3.136 2.799
H21 1.227 1.517 2.367
H22 1.431 2.373 0.826

Bonds of each atom but hydrogen, with their lengths:
O1: C2 1.197
C2: O1 1.197, O3 1.337, N4 1.430
O3: C2 1.337, H12 0.963
N4: C2 1.430, C5 1.283
C5: N4 1.283, C6 1.446, H13 1.089
C6: C5 1.446, C7 1.344, H14 1.082
C7: C6 1.344, C8 1.483, H15 1.086
C8: C7 1.483, C9 1.551, C11 1.552, H16 1.089
C9: C8 1.551, C10 1.543, H17 1.090, H18 1.088
C10: C9 1.543, C11 1.542, H19 1.088, H20 1.086
C11: C8 1.552, C10 1.542, H21 1.090, H22 1.087

Double bonds: O1=C2, N4=C5, C6=C7

SMILES: O=C(O)/N=C/C=C\C1CCC1